Reaction thermochemistry, computed (isolated molecules, 298.15 K, ±0.4 to 0.9 kcal/mol)

reaction	heat of reaction (kcal/mol)
[SiH3]C1=CCC1 + BrBr (bromine) = [SiH3]C1(Br)CCC1Br	-33.0
[SiH3]C1=CCC1 + [H][H] (hydrogen) = [SiH3]C1CCC1 (silylcyclobutane)	-29.3
[SiH3]C1=CCC1 + Cl (hydrogen chloride) = [SiH3]C1(Cl)CCC1	-17.4
[SiH3]C1=CCC1 + ClCl (chlorine) = [SiH3]C1=CC(Cl)C1 + Cl (hydrogen chloride)	-30.6
[SiH3]C1=CCC1 + ClCl (chlorine) = [SiH3]C1=CCC1Cl + Cl (hydrogen chloride)	-31.1
[SiH3]C1=CCC1 + O (water) = OC1CCC1[SiH3]	-13.1
[SiH3]C1=CCC1 + Br (hydrogen bromide) = [SiH3]C1CCC1Br	-19.5
[SiH3]C1=CCC1 + O (water) = OC1([SiH3])CCC1	-8.1
BrC1=CCCC1 + ClCl (chlorine) = ClC1CCC=C1Br + Cl (hydrogen chloride)	-30.0
BrC1=CCCC1 + O (water) = OC1(Br)CCCC1	-13.7
BrC1=CCCC1 + Cl (hydrogen chloride) = ClC1CCCC1Br	-15.5
BrC1=CCCC1 + Br (hydrogen bromide) = BrC1CCCC1Br	-17.5
BrC1=CCCC1 + Br (hydrogen bromide) = BrC1(Br)CCCC1	-14.0
BrC1=CCCC1 + [H][H] (hydrogen) = BrC1CCCC1 (bromocyclopentane)	-28.6
BrC1=CCCC1 + Cl (hydrogen chloride) = ClC1=CCCC1 + Br (hydrogen bromide)	1.1
BrC1=CCCC1 + Cl (hydrogen chloride) = ClC1(Br)CCCC1	-12.7
BrC1C=CCC1 + Cl (hydrogen chloride) = ClC1CCC(Br)C1	-12.7
BrC1C=CCC1 + O (water) = OC1CCC(Br)C1	-8.4
BrC1C=CCC1 + BrBr (bromine) = BrC1CCC(Br)C1Br	-25.0
BrC1C=CCC1 + Br (hydrogen bromide) = BrC1CCC(Br)C1	-14.6
BrC1C=CCC1 + O (water) = OC1CCCC1Br	-8.8
BrC1C=CCC1 + Cl (hydrogen chloride) = ClC1CCCC1Br	-13.4
BrC1C=CCC1 + ClCl (chlorine) = ClC1C=CC(Br)C1 + Cl (hydrogen chloride)	-29.3
BrC1C=CCC1 + [H][H] (hydrogen) = BrC1CCCC1 (bromocyclopentane)	-26.5
BrC1CCC=C1Oc1ccccc1 + O (water) = OC1(Oc2ccccc2)CCCC1Br	-14.8
BrC1CCC=C1Oc1ccccc1 + ClCl (chlorine) = Clc1ccccc1OC1=CCCC1Br + Cl (hydrogen chloride)	-28.0
BrC1CCC=C1Oc1ccccc1 + O[N+](=O)[O-] (nitric acid) = O=[N+]([O-])c1ccccc1OC1=CCCC1Br + O (water)	-25.4
BrC1CCC=C1Oc1ccccc1 + O (water) = OC1CCC(Br)C1Oc1ccccc1	-6.7
BrC1CCC=C1Oc1ccccc1 + Cl (hydrogen chloride) = ClC1CCC(Br)C1Oc1ccccc1	-10.3
BrC1CCC=C1Oc1ccccc1 + O[N+](=O)[O-] (nitric acid) = O=[N+]([O-])c1ccc(OC2=CCCC2Br)cc1 + O (water)	-30.4
BrC1CCC=C1Oc1ccccc1 + ClCl (chlorine) = ClC1(Br)CCC=C1Oc1ccccc1 + Cl (hydrogen chloride)	-26.2
BrC1CCC=C1Oc1ccccc1 = C1=CC(Oc2ccccc2)=CC1 + Br (hydrogen bromide)	13.8
C#CC1=CCCC1N(C)C + BrBr (bromine) = C#CC1(Br)C(Br)CCC1N(C)C	-20.6
C#CC1=CCCC1N(C)C + Br (hydrogen bromide) = C#CC1C(Br)CCC1N(C)C	-12.3
C#CC1=CCCC1N(C)C + ClCl (chlorine) = C#CC1=CCCC1(Cl)N(C)C + Cl (hydrogen chloride)	-34.8
C#CC1=CCCC1N(C)C + Br (hydrogen bromide) = C#CC1(Br)CCCC1N(C)C	-9.9
C#CC1=CCCC1N(C)C + [H][H] (hydrogen) = C=CC1=CCCC1N(C)C	-42.3
C#CC1=CCCC1N(C)C + Cl (hydrogen chloride) = C#CC1(Cl)CCCC1N(C)C	-7.4
C#CC1=CCCC1N(C)C + [H][H] (hydrogen) = C#CC1CCCC1N(C)C	-24.1
C#CC1=CCCC1N(C)C + O (water) = C#CC1C(O)CCC1N(C)C	-7.2
C#CC1=CCCC1c1ccc(N)cc1 + Br (hydrogen bromide) = C#CC1C(Br)CCC1c1ccc(N)cc1	-11.8
C#CC1=CCCC1c1ccc(N)cc1 + O[N+](=O)[O-] (nitric acid) = C#CC1=CCCC1c1ccc(N)c([N+](=O)[O-])c1 + O (water)	-33.1
C#CC1=CCCC1c1ccc(N)cc1 + Cl (hydrogen chloride) = C#CC1C(Cl)CCC1c1ccc(N)cc1	-10.0
C#CC1=CCCC1c1ccc(N)cc1 + ClCl (chlorine) = C#CC1=CCCC1c1ccc(N)cc1Cl + Cl (hydrogen chloride)	-30.0
C#CC1=CCCC1c1ccc(N)cc1 + [H][H] (hydrogen) = C=CC1=CCCC1c1ccc(N)cc1	-42.1
C#CC1=CCCC1c1ccc(N)cc1 + Br (hydrogen bromide) = C#CC1(Br)CCCC1c1ccc(N)cc1	-10.3
C#CC1=CCCC1c1ccc(N)cc1 + Cl (hydrogen chloride) = C#CC1(Cl)CCCC1c1ccc(N)cc1	-8.2
C#CC1=CCCC1c1ccc(N)cc1 + C (methane) = C#C (acetylene) + CC1=CCCC1c1ccc(N)cc1	8.0